## Conformers of C(=N/c1cocn1)/[C@@H]1CCC[C@H]2CNC[C@H]21, computed (isolated molecules, atoms numbered as in the SMILES, hydrogens last, ±0.1 kcal/mol)

conformer  shape                                                                                              energy above the lowest (kcal/mol)
1          C1-N2-C3-C4 -156°; N2-C1-C8-C9 -99°; C1 on C8 equatorial; C13 on C12 axial; C15 on C16 equatorial  0.00
2          C1-N2-C3-C4 175°; N2-C1-C8-C9 -156°; C1 on C8 axial; C13 on C12 equatorial; C15 on C16 axial       1.32
3          C1-N2-C3-C4 -172°; N2-C1-C8-C9 -85°; C1 on C8 axial; C13 on C12 equatorial; C15 on C16 axial       1.70